Bonds broken and formed, calculated (gas phase, 298.15 K, bond dissociation enthalpies in kJ/mol, from a machine-learned potential, ±2 kJ/mol)

Cc1cnc(CCO)o1 + Cl → OCCc1ncc(Cl)o1 + C
Broken: C-C in Cc1cnc(CCO)o1 481.5, Cl-H in Cl 431.1
Formed: C-Cl in OCCc1ncc(Cl)o1 424.7, C-H in C 438.0
ΔH = 912.6 - 862.7 = 49.9 kJ/mol

CSc1cnnc(Cl)n1 + [H][H] → Clc1nccnn1 + CS
Broken: C-S in CSc1cnnc(Cl)n1 358.6, H-H in [H][H] 435.4
Formed: C-H in Clc1nccnn1 444.1, S-H in CS 360.3
ΔH = 794.0 - 804.4 = -10.4 kJ/mol